## Calculated conformers (isolated molecules, atoms numbered as in the SMILES, hydrogens last, ±0.4 kJ/mol)

### C#CC[C@H](CC=O)Cc1ccc([N+](=O)[O-])cc1

| conformer | shape | relative energy (kJ/mol) |
| --- | --- | --- |
| 1 | C2-C3-C4-C5 62°; C3-C4-C5-C6 164°; C4-C5-C6-O7 -5°; C3-C4-C8-C9 -64°; C4-C8-C9-C10 -77° | 0.00 |
| 2 | C2-C3-C4-C5 -178°; C3-C4-C5-C6 170°; C4-C5-C6-O7 -4°; C3-C4-C8-C9 66°; C4-C8-C9-C10 -85° | 3.92 |
| 3 | C2-C3-C4-C5 -58°; C3-C4-C5-C6 -65°; C4-C5-C6-O7 -1°; C3-C4-C8-C9 179°; C4-C8-C9-C10 -107° | 4.35 |
| 4 | C2-C3-C4-C5 -176°; C3-C4-C5-C6 170°; C4-C5-C6-O7 112°; C3-C4-C8-C9 59°; C4-C8-C9-C10 -91° | 4.97 |
| 5 | C2-C3-C4-C5 -169°; C3-C4-C5-C6 -65°; C4-C5-C6-O7 -1°; C3-C4-C8-C9 -179°; C4-C8-C9-C10 73° | 6.21 |

### CCO[C@H]1C[C@@H](NO)N1

| conformer | shape | relative energy (kJ/mol) |
| --- | --- | --- |
| 1 | C1-C2-O3-C4 -179°; C2-O3-C4-C5 -172°; C5-C6-N7-O8 173°; C6-N7-O8-H20 127° | 0.00 |
| 2 | C1-C2-O3-C4 -166°; C2-O3-C4-C5 -51°; C5-C6-N7-O8 172°; C6-N7-O8-H20 126° | 2.42 |
| 3 | C1-C2-O3-C4 -168°; C2-O3-C4-C5 -46°; C5-C6-N7-O8 61°; C6-N7-O8-H20 40°; hydrogen bond O8-H···N9 2.13 Å | 2.69 |
| 4 | C1-C2-O3-C4 -180°; C2-O3-C4-C5 -175°; C5-C6-N7-O8 158°; C6-N7-O8-H20 122° | 4.66 |
| 5 | C1-C2-O3-C4 178°; C2-O3-C4-C5 77°; C5-C6-N7-O8 173°; C6-N7-O8-H20 126° | 6.11 |

### CC(=O)N[C@H]1CCC[C@H](Cl)O1

| conformer | shape | relative energy (kJ/mol) |
| --- | --- | --- |
| 1 | C1-C2-N4-C5 -16°; C2-N4-C5-C6 166°; N4 on C5 equatorial; Cl10 on C9 axial | 0.00 |
| 2 | C1-C2-N4-C5 174°; C2-N4-C5-C6 84°; N4 on C5 equatorial; Cl10 on C9 axial | 3.75 |
| 3 | C1-C2-N4-C5 -168°; C2-N4-C5-C6 -57°; N4 on C5 equatorial; Cl10 on C9 axial | 8.19 |
| 4 | C1-C2-N4-C5 13°; C2-N4-C5-C6 -68°; N4 on C5 equatorial; Cl10 on C9 axial | 17.34 |

### c1cc(Cc2cnccn2)ccn1

| conformer | shape | relative energy (kJ/mol) |
| --- | --- | --- |
| 1 | C2-C3-C4-C5 -62°; C3-C4-C5-C6 -95° | 0.00 |
| 2 | C2-C3-C4-C5 77°; C3-C4-C5-C6 99° | 0.03 |
| 3 | C2-C3-C4-C5 119°; C3-C4-C5-C6 103° | 2.24 |
| 4 | C2-C3-C4-C5 17°; C3-C4-C5-C6 -97° | 3.70 |

### CC(=O)NCC(=O)/C=C/CC(=O)O

| conformer | shape | relative energy (kJ/mol) |
| --- | --- | --- |
| 1 | C1-C2-N4-C5 -178°; C2-N4-C5-C6 173°; N4-C5-C6-O7 0°; C5-C6-C8-C9 0°; C8-C9-C10-C11 131° | 0.00 |
| 2 | C1-C2-N4-C5 180°; C2-N4-C5-C6 179°; N4-C5-C6-O7 0°; C5-C6-C8-C9 -177°; C8-C9-C10-C11 -129° | 1.74 |
| 3 | C1-C2-N4-C5 178°; C2-N4-C5-C6 -177°; N4-C5-C6-O7 0°; C5-C6-C8-C9 -176°; C8-C9-C10-C11 -127° | 1.85 |
| 4 | C1-C2-N4-C5 -179°; C2-N4-C5-C6 178°; N4-C5-C6-O7 -1°; C5-C6-C8-C9 177°; C8-C9-C10-C11 -5° | 4.23 |

### C=CC(C=C)C[C@H](C=C)c1ccc(C#N)cc1

| conformer | shape | relative energy (kJ/mol) |
| --- | --- | --- |
| 1 | C1-C2-C3-C4 121°; C2-C3-C4-C5 -122°; C2-C3-C6-C7 61°; C3-C6-C7-C8 -175°; C6-C7-C8-C9 -129° | 0.00 |
| 2 | C1-C2-C3-C4 117°; C2-C3-C4-C5 -8°; C2-C3-C6-C7 62°; C3-C6-C7-C8 -177°; C6-C7-C8-C9 115° | 0.66 |
| 3 | C1-C2-C3-C4 -120°; C2-C3-C4-C5 122°; C2-C3-C6-C7 -65°; C3-C6-C7-C8 -66°; C6-C7-C8-C9 118° | 2.64 |
| 4 | C1-C2-C3-C4 -116°; C2-C3-C4-C5 -106°; C2-C3-C6-C7 -171°; C3-C6-C7-C8 -178°; C6-C7-C8-C9 -2° | 3.88 |
| 5 | C1-C2-C3-C4 15°; C2-C3-C4-C5 -111°; C2-C3-C6-C7 -166°; C3-C6-C7-C8 -178°; C6-C7-C8-C9 116° | 5.95 |